## Heats of reaction, calculated (isolated molecules, 298.15 K, ±0.4 to 0.8 kcal/mol)

reaction: type; reaction enthalpy (kcal/mol); Gibbs energy of reaction (kcal/mol)
CSC(N)C(=O)NCF + C ⇌ CSC(C)N + O=CNCF: exchange of groups with methane; 8.2; 5.8
COC(=O)c1ccnc(OC(C)=O)c1 + O ⇌ CC(=O)Oc1cc(C(=O)O)ccn1 + CO: hydrolysis of the C(=O)-O bond; 5.4; 4.1
OC(CF)CCc1ccccc1 + C ⇌ CC(O)CF + CCc1ccccc1: exchange of groups with methane; 3.4; 0.7
N#Cc1nc(C2CC2)cs1 + C ⇌ C#N + Cc1nc(C2CC2)cs1: exchange of groups with methane; 2.4; 1.2
CC(=O)CC(=N)Oc1ccccc1 + ClCl ⇌ N=C(CC(=O)CCl)Oc1ccccc1 + Cl: chlorination of a saturated carbon; -27.2; -25.8
O=C(O)C=NO + C ⇌ CC=NO + O=CO: exchange of groups with methane; 3.9; 1.7
FCN=CBr + [H][H] ⇌ FCNCBr: hydrogenation of the C=N bond; -26.2; -17.4
COc1c(O)n[nH]c1NP(C)C + ClCl ⇌ CP(C)Nc1[nH]nc(O)c1OCCl + Cl: chlorination of a saturated carbon; -33.5; -32.2